Computed bonds broken and formed (isolated molecules, 298.15 K, bond dissociation enthalpies in kcal/mol, from a machine-learned potential, ±0.6 kcal/mol)

COC(=O)C(N)C(=O)OCC=O + chlorine, ClCl -> COC(=O)C(N)C(=O)OCCl + O=CCl: ΔH -26.3 kcal/mol
  broken: C-C in COC(=O)C(N)C(=O)OCC=O 81.4, Cl-Cl in chlorine, ClCl 57.8
  formed: C-Cl in COC(=O)C(N)C(=O)OCCl 82.6, C-Cl in O=CCl 82.9